## Computed conformers of C=C[C@H](C#N)OC(=O)CBr (gas phase, atoms numbered as in the SMILES, hydrogens last, ±0.4 kJ/mol)

| conformer | shape | ΔE (kJ/mol) |
| --- | --- | --- |
| 1 | C1-C2-C3-C4 -2°; C2-C3-O6-C7 -155°; C3-O6-C7-O8 -2°; O6-C7-C9-Br10 -77° | 0.0 |
| 2 | C1-C2-C3-C4 -131°; C2-C3-O6-C7 -87°; C3-O6-C7-O8 -7°; O6-C7-C9-Br10 -83° | 1.3 |
| 3 | C1-C2-C3-C4 2°; C2-C3-O6-C7 -83°; C3-O6-C7-O8 3°; O6-C7-C9-Br10 80° | 1.5 |
| 4 | C1-C2-C3-C4 -119°; C2-C3-O6-C7 -159°; C3-O6-C7-O8 -2°; O6-C7-C9-Br10 -78° | 2.9 |
| 5 | C1-C2-C3-C4 1°; C2-C3-O6-C7 -83°; C3-O6-C7-O8 0°; O6-C7-C9-Br10 179° | 3.2 |

16
C=C[C@H](C#N)OC(=O)CBr conformer 1, 0.0 kJ/mol
C -0.9890 0.4745 -2.7572
C -0.6889 -0.3162 -1.7320
C -0.7992 0.0782 -0.2910
C -1.2318 1.4718 -0.1110
N -1.5648 2.5724 0.0003
O 0.4998 -0.0994 0.2971
C 0.4982 -0.3184 1.6305
O -0.4884 -0.3290 2.3116
C 1.8950 -0.5473 2.1320
Br 2.4353 -2.3530 1.6774
H -1.3307 1.4901 -2.6117
H -0.9030 0.1134 -3.7707
H -0.3447 -1.3306 -1.8838
H -1.5043 -0.5632 0.2387
H 2.6036 0.1225 1.6591
H 1.9129 -0.4660 3.2106

16
C=C[C@H](C#N)OC(=O)CBr conformer 2, 1.3 kJ/mol
C 1.0649 1.6213 -1.5319
C 1.1839 0.3490 -1.1643
C 1.1233 -0.0625 0.2753
C 2.2302 -0.9550 0.6398
N 3.1212 -1.6389 0.9102
O -0.0844 -0.8086 0.5280
C -1.1564 -0.0469 0.8333
O -1.1201 1.1395 1.0103
C -2.3953 -0.8911 0.9175
Br -3.0860 -1.1291 -0.8777
H 1.0884 1.9047 -2.5735
H 0.9319 2.4047 -0.7988
H 1.2986 -0.4480 -1.8869
H 1.1400 0.8142 0.9211
H -3.1549 -0.3740 1.4889
H -2.1852 -1.8792 1.3089

16
C=C[C@H](C#N)OC(=O)CBr conformer 3, 1.5 kJ/mol
C 0.4816 -0.8904 2.6376
C 0.3390 0.0012 1.6616
C -0.7324 -0.0552 0.6117
C -1.6546 -1.1796 0.7971
N -2.3773 -2.0617 0.9804
O -0.1546 -0.2283 -0.6990
C 0.2702 0.9103 -1.2787
O 0.2357 1.9904 -0.7546
C 0.7914 0.6411 -2.6612
Br -0.7117 0.4849 -3.8728
H -0.1863 -1.7347 2.7402
H 1.2736 -0.7850 3.3635
H 1.0028 0.8498 1.5678
H -1.3012 0.8753 0.6088
H 1.3333 -0.2962 -2.7074
H 1.3905 1.4781 -2.9948

16
C=C[C@H](C#N)OC(=O)CBr conformer 4, 2.9 kJ/mol
C 2.7038 0.6314 0.8096
C 1.4138 0.6801 1.1265
C 0.3490 0.8136 0.0844
C -0.4393 2.0441 0.2765
N -1.0435 3.0122 0.4586
O -0.5218 -0.3223 0.2054
C -1.2445 -0.6022 -0.9012
O -1.2137 0.0494 -1.9074
C -2.0769 -1.8349 -0.6956
Br -0.9419 -3.3943 -0.8892
H 3.0329 0.6849 -0.2192
H 3.4617 0.5392 1.5726
H 1.0769 0.6291 2.1531
H 0.7785 0.8343 -0.9161
H -2.4958 -1.8719 0.3031
H -2.8391 -1.8926 -1.4612